**Calculated tautomers (isolated molecules, 298.15 K, ±0.2 to 0.7 kcal/mol)**

| tautomer A | tautomer B | ΔH (A to B) (kcal/mol) | ΔG (A to B) (kcal/mol) | B at equilibrium (%) |
| --- | --- | --- | --- | --- |
| CC=C1N=C(C(N)=O)C=CN1 | CCc1nccc(C(N)=O)n1 | -21.9 | -21.3 | >99 |
| C=CC1=NC=CC(C(=N)O)N1 | CCc1nccc(C(N)=O)n1 | -43.0 | -43.0 | >99 |
| C=CC1=NC(C(=N)O)C=CN1 | CCc1nccc(C(N)=O)n1 | -41.3 | -41.4 | >99 |
| CC=C1N=CC=C(C(=N)O)N1 | CCc1nccc(C(N)=O)n1 | -38.7 | -38.4 | >99 |
| COC(O)=C1CC=C(O)C(N(C)C)C1 | COC(=O)C1CCC(=O)C(N(C)C)C1 | -33.9 | -33.8 | >99 |
| COC(=O)C1CCC(O)=C(N(C)C)C1 | COC(=O)C1CCC(=O)C(N(C)C)C1 | -4.0 | -4.2 | >99 |
| COC(=O)C1CC=C(O)C(N(C)C)C1 | COC(=O)C1CCC(=O)C(N(C)C)C1 | -6.4 | -6.6 | >99 |
| COC(O)=C1CCC(O)=C(N(C)C)C1 | COC(=O)C1CCC(=O)C(N(C)C)C1 | -32.0 | -31.3 | >99 |
| Cc1ccc(COC(O)C=O)cc1 | Cc1ccc(COC(=O)CO)cc1 | -18.0 | -18.1 | >99 |
| Cc1ccc(COC(O)=CO)cc1 | Cc1ccc(COC(=O)CO)cc1 | -28.3 | -27.2 | >99 |
| O=[N+]([O-])COC(O)=C(O)C1CC1 | O=C(OC[N+](=O)[O-])C(O)C1CC1 | -24.2 | -24.0 | >99 |
| O=C(C1CC1)C(O)OC=[N+]([O-])O | O=C(OC[N+](=O)[O-])C(O)C1CC1 | -22.0 | -21.5 | >99 |
| O=[N+]([O-])COC(O)C(O)=C1CC1 | O=C(OC[N+](=O)[O-])C(O)C1CC1 | -30.7 | -30.7 | >99 |
| [O-][N+](O)=COC(O)C(O)=C1CC1 | O=C(OC[N+](=O)[O-])C(O)C1CC1 | -44.3 | -44.4 | >99 |
| CN(C)CNC(O)C(=N)Cc1ccccc1 | CN(C)CNC(=O)C(N)Cc1ccccc1 | -22.2 | -22.2 | >99 |
| CN(C)CNC(O)C(N)=Cc1ccccc1 | CN(C)CNC(=O)C(N)Cc1ccccc1 | -25.4 | -25.7 | >99 |
| CN(C)CNC(O)=C(N)Cc1ccccc1 | CN(C)CNC(=O)C(N)Cc1ccccc1 | -22.6 | -22.3 | >99 |
| CN(C)CN=C(O)C(N)Cc1ccccc1 | CN(C)CNC(=O)C(N)Cc1ccccc1 | -12.4 | -12.5 | >99 |
| COC(C=C(C)O)CO | COC(CO)CC(C)=O | -10.1 | -9.6 | >99 |
| C=C(O)CC(CO)OC | COC(CO)CC(C)=O | -10.8 | -10.8 | >99 |
| CS(=O)(=O)c1ccc2[nH]c(C3CC3)nc2c1 | CS(=O)(=O)c1ccc2nc(C3CC3)[nH]c2c1 | -0.3 | -0.2 | 58 |
| NC(O)=C1CCCC1Cc1ccccc1 | NC(=O)C1CCCC1Cc1ccccc1 | -22.3 | -22.2 | >99 |
| N=C(O)C1CCCC1Cc1ccccc1 | NC(=O)C1CCCC1Cc1ccccc1 | -14.4 | -13.5 | >99 |
| OC(Br)=CS | O=C(Br)CS | -15.0 | -15.6 | >99 |
| OC(Br)C=S | O=C(Br)CS | -15.7 | -16.5 | >99 |
| COC(O)=CCC(=O)c1ccc(OC)cc1 | COC(=O)CCC(=O)c1ccc(OC)cc1 | -24.5 | -24.8 | >99 |
| COC(O)=CC=C(O)c1ccc(OC)cc1 | COC(=O)CCC(=O)c1ccc(OC)cc1 | -34.4 | -34.0 | >99 |
| COC(=O)CC=C(O)c1ccc(OC)cc1 | COC(=O)CCC(=O)c1ccc(OC)cc1 | -10.0 | -10.3 | >99 |
| O=C(O)COC(O)=C(O)Cl | O=C(O)COC(=O)C(O)Cl | -27.0 | -27.6 | >99 |
| O=C(Cl)C(O)OC=C(O)O | O=C(O)COC(=O)C(O)Cl | -33.1 | -33.5 | >99 |
| O=C(OC=C(O)O)C(O)Cl | O=C(O)COC(=O)C(O)Cl | -25.5 | -25.8 | >99 |
| O=C(O)COC(O)C(=O)Cl | O=C(O)COC(=O)C(O)Cl | -10.2 | -10.1 | >99 |